Calculated tautomeric equilibria (isolated molecules, 298.15 K, from a machine-learned potential, ±1.7 kJ/mol)

{"tautomer_a": "NC(=O)C=CCc1cccs1", "tautomer_b": "N=C(O)C=CCc1cccs1", "delta_h_a_to_b_kj_per_mol": 46, "delta_g_a_to_b_kj_per_mol": 49}
{"tautomer_a": "NC(=O)CC=CC(=O)O", "tautomer_b": "N=C(O)C=CCC(=O)O", "delta_h_a_to_b_kj_per_mol": 54, "delta_g_a_to_b_kj_per_mol": 52}
{"tautomer_a": "NC(=O)CC=CC(=O)O", "tautomer_b": "NC(O)=CC=CC(=O)O", "delta_h_a_to_b_kj_per_mol": 70, "delta_g_a_to_b_kj_per_mol": 67}
{"tautomer_a": "NC(=O)CC=CC(=O)O", "tautomer_b": "N=C(O)C=CC=C(O)O", "delta_h_a_to_b_kj_per_mol": 130, "delta_g_a_to_b_kj_per_mol": 127}
{"tautomer_a": "NC(=O)CC=CC(=O)O", "tautomer_b": "N=C(O)CC=CC(=O)O", "delta_h_a_to_b_kj_per_mol": 54, "delta_g_a_to_b_kj_per_mol": 51}
{"tautomer_a": "NC(=O)CC=CC(F)(F)F", "tautomer_b": "NC(O)=CC=CC(F)(F)F", "delta_h_a_to_b_kj_per_mol": 66, "delta_g_a_to_b_kj_per_mol": 67}
{"tautomer_a": "NC(=O)CC=CC(F)(F)F", "tautomer_b": "N=C(O)CC=CC(F)(F)F", "delta_h_a_to_b_kj_per_mol": 47, "delta_g_a_to_b_kj_per_mol": 49}